Computed tautomers (gas phase, 298.15 K, ±2 kJ/mol)

tautomer A: tautomer B | ΔH (A to B) (kJ/mol) | ΔG (A to B) (kJ/mol) | B at equilibrium (%)
O=C(O)C(=O)C(O)OCC1CC1: O=C(O)C(O)C(=O)OCC1CC1 | -84 | -82 | >99
O=C(O)C(O)=C(O)OCC1CC1: O=C(O)C(O)C(=O)OCC1CC1 | -61 | -61 | >99
O=C(OCC1CC1)C(=O)C(O)O: O=C(O)C(O)C(=O)OCC1CC1 | -84 | -79 | >99
O=C(OCC1CC1)C(O)=C(O)O: O=C(O)C(O)C(=O)OCC1CC1 | -47 | -44 | >99